# Computed bond lengths and angles (gas phase, atoms numbered as in the SMILES, hydrogens last)

## C=C/C=C(\S)C(=O)c1ccc(C)cc1

| bond | length (Å) |
| --- | --- |
| C1=C2 | 1.341 |
| C2-C3 | 1.446 |
| C3=C4 | 1.353 |
| C4-S5 | 1.755 |
| C4-C6 | 1.493 |
| C6=O7 | 1.219 |
| C6-C8 | 1.490 |
| C8:C9 | 1.394 |
| C9:C10 | 1.390 |
| C10:C11 | 1.393 |
| C11-C12 | 1.502 |
| C11:C13 | 1.397 |
| C13:C14 | 1.386 |
| C14:C8 | 1.396 |

| angle | value (degrees) |
| --- | --- |
| C1-C2-C3 | 122.6 |
| C2-C3-C4 | 124.9 |
| C3-C4-S5 | 122.2 |
| C3-C4-C6 | 121.6 |
| S5-C4-C6 | 116.1 |
| C4-C6-O7 | 120.4 |
| C4-C6-C8 | 119.8 |
| O7-C6-C8 | 119.8 |
| C6-C8-C9 | 122.6 |
| C6-C8-C14 | 118.1 |
| C9-C8-C14 | 119.2 |
| C8-C9-C10 | 120.1 |
| C9-C10-C11 | 121.0 |
| C10-C11-C12 | 121.0 |

## C=C/C=C(/S)C(=O)c1cccs1

| bond | length (Å) |
| --- | --- |
| C1=C2 | 1.340 |
| C2-C3 | 1.451 |
| C3=C4 | 1.347 |
| C4-S5 | 1.761 |
| C4-C6 | 1.501 |
| C6=O7 | 1.218 |
| C6-C8 | 1.464 |
| C8:C9 | 1.376 |
| C9:C10 | 1.413 |
| C10:C11 | 1.371 |
| C11:S12 | 1.705 |
| S12:C8 | 1.720 |

| angle | value (degrees) |
| --- | --- |
| C1-C2-C3 | 122.2 |
| C2-C3-C4 | 126.1 |
| C3-C4-S5 | 120.6 |
| C3-C4-C6 | 124.8 |
| S5-C4-C6 | 114.6 |
| C4-C6-O7 | 120.2 |
| C4-C6-C8 | 118.2 |
| O7-C6-C8 | 121.5 |
| C6-C8-C9 | 129.2 |
| C6-C8-S12 | 119.1 |
| C9-C8-S12 | 111.6 |
| C8-C9-C10 | 112.4 |
| C9-C10-C11 | 112.0 |
| C10-C11-S12 | 112.6 |

## C=C/C=C(\S)C(=O)c1cccs1

| bond | length (Å) |
| --- | --- |
| C1=C2 | 1.341 |
| C2-C3 | 1.447 |
| C3=C4 | 1.352 |
| C4-S5 | 1.755 |
| C4-C6 | 1.492 |
| C6=O7 | 1.221 |
| C6-C8 | 1.472 |
| C8:C9 | 1.377 |
| C9:C10 | 1.415 |
| C10:C11 | 1.370 |
| C11:S12 | 1.704 |
| S12:C8 | 1.720 |

| angle | value (degrees) |
| --- | --- |
| C1-C2-C3 | 122.5 |
| C2-C3-C4 | 125.0 |
| C3-C4-S5 | 122.3 |
| C3-C4-C6 | 121.8 |
| S5-C4-C6 | 115.8 |
| C4-C6-O7 | 120.8 |
| C4-C6-C8 | 119.3 |
| O7-C6-C8 | 120.0 |
| C6-C8-C9 | 130.4 |
| C6-C8-S12 | 118.0 |
| C9-C8-S12 | 111.3 |
| C8-C9-C10 | 112.6 |
| C9-C10-C11 | 112.1 |
| C10-C11-S12 | 112.4 |

## C=C/C=C(\S)C(N)=O

| bond | length (Å) |
| --- | --- |
| C1=C2 | 1.340 |
| C2-C3 | 1.447 |
| C3=C4 | 1.350 |
| C4-S5 | 1.752 |
| C4-C6 | 1.501 |
| C6-N7 | 1.362 |
| C6=O8 | 1.218 |

| angle | value (degrees) |
| --- | --- |
| C1-C2-C3 | 122.8 |
| C2-C3-C4 | 125.0 |
| C3-C4-S5 | 122.6 |
| C3-C4-C6 | 122.2 |
| S5-C4-C6 | 115.1 |
| C4-C6-N7 | 116.2 |
| C4-C6-O8 | 121.9 |
| N7-C6-O8 | 121.9 |